# Computed vibrations (isolated molecules, harmonic)

## O=C(O)[C@H]1CCCS[C@@H]1B(O)O, C6H11BO4S

Frequencies (harmonic, cm-1): 44, 64, 83, 119, 140, 171, 260, 267, 327, 357, 385, 407, 436, 508, 520, 551, 599, 629, 656, 686, 694, 742, 752, 808, 851, 868, 918, 967, 974, 1030, 1044, 1064, 1071, 1130, 1145, 1166, 1177, 1205, 1263, 1283, 1311, 1322, 1346, 1380, 1386, 1394, 1406, 1436, 1473, 1490, 1500, 1810, 3026, 3032, 3037, 3037, 3046, 3087, 3107, 3111, 3747, 3764, 3850
Zero-point energy: 115.0 kcal/mol
Entropy at 298.15 K (vibrations below 60 cm^-1 counted as 60): 451.5 J/(mol K)
Rotational constants (GHz): 1.118, 0.660, 0.589

## CCc1csc(CO)n1, C6H9NOS

Frequencies (harmonic, cm-1): 26, 60, 124, 168, 220, 234, 328, 363, 376, 395, 524, 564, 602, 699, 751, 786, 819, 865, 947, 1022, 1030, 1082, 1087, 1098, 1159, 1180, 1265, 1279, 1329, 1352, 1367, 1414, 1474, 1488, 1504, 1511, 1516, 1537, 1581, 3022, 3044, 3049, 3053, 3093, 3122, 3132, 3255, 3733
Zero-point energy: 91.0 kcal/mol
Entropy at 298.15 K (vibrations below 60 cm^-1 counted as 60): 404.5 J/(mol K)
Rotational constants (GHz): 1.932, 1.073, 0.726

## CN(C)C[C@](O)(C#N)c1ccccc1, C11H14N2O

Frequencies (harmonic, cm-1): 27, 41, 76, 98, 131, 165, 212, 237, 254, 259, 269, 362, 387, 407, 409, 435, 451, 470, 534, 602, 626, 654, 682, 711, 752, 776, 850, 863, 930, 940, 975, 994, 1010, 1018, 1051, 1069, 1072, 1084, 1101, 1126, 1140, 1174, 1199, 1201, 1224, 1257, 1312, 1315, 1336, 1357, 1386, 1436, 1450, 1470, 1486, 1494, 1498, 1508, 1515, 1522, 1533, 1635, 1653, 2279, 2972, 2974, 3004, 3087, 3099, 3100, 3132, 3156, 3178, 3186, 3197, 3208, 3220, 3606
Zero-point energy: 146.7 kcal/mol
Entropy at 298.15 K (vibrations below 60 cm^-1 counted as 60): 481.7 J/(mol K)
Rotational constants (GHz): 1.248, 0.440, 0.387